Conformers, calculated (gas phase, atoms numbered as in the SMILES, hydrogens last, ±0.4 kJ/mol):

**COC(=O)O/C(=N/c1ncsn1)[C@@H]1N[C@H](SC)CN1/C=N\O**

conformer  shape                                                                                                                     ΔE (kJ/mol)
1          C1-O2-C3-O4 0°; O2-C3-O5-C6 -168°; C3-O5-C6-N7 50°; C6-N7-C8-N9 52°; O5-C6-C13-N14 69°                                    0.00
2          C1-O2-C3-O4 2°; O2-C3-O5-C6 164°; C3-O5-C6-N7 107°; C6-N7-C8-N9 -57°; O5-C6-C13-N14 151°                                  8.51
3          C1-O2-C3-O4 -1°; O2-C3-O5-C6 173°; C3-O5-C6-N7 102°; C6-N7-C8-N9 -58°; O5-C6-C13-N14 151°                                 11.13
4          C1-O2-C3-O4 3°; O2-C3-O5-C6 145°; C3-O5-C6-N7 149°; C6-N7-C8-N9 51°; O5-C6-C13-N14 103°; hydrogen bond N14-H···N9 2.23 Å  12.61
5          C1-O2-C3-O4 -1°; O2-C3-O5-C6 167°; C3-O5-C6-N7 -55°; C6-N7-C8-N9 49°; O5-C6-C13-N14 60°                                   14.29

**COC(=O)OC(=O)[C@@]1([N+](=O)[O-])C[C@H]2CCC[C@H]21**

conformer  shape                                                                                     ΔE (kJ/mol)
1          C1-O2-C3-O4 3°; O2-C3-O5-C6 79°; C3-O5-C6-O7 2°; O5-C6-C8-N9 56°; C6-C8-N9-O10 38°        0.00
2          C1-O2-C3-O4 0°; O2-C3-O5-C6 139°; C3-O5-C6-O7 -19°; O5-C6-C8-N9 52°; C6-C8-N9-O10 -140°   0.55
3          C1-O2-C3-O4 -2°; O2-C3-O5-C6 157°; C3-O5-C6-O7 -27°; O5-C6-C8-N9 -67°; C6-C8-N9-O10 -27°  10.44
4          C1-O2-C3-O4 4°; O2-C3-O5-C6 73°; C3-O5-C6-O7 6°; O5-C6-C8-N9 62°; C6-C8-N9-O10 31°        10.97
5          C1-O2-C3-O4 2°; O2-C3-O5-C6 176°; C3-O5-C6-O7 104°; O5-C6-C8-N9 -21°; C6-C8-N9-O10 101°   15.91

**COC(=O)OC(=O)[C@@H]1CCC[C@H](Oc2cnsn2)N1**

conformer  shape                                                                                                                                   ΔE (kJ/mol)
1          C1-O2-C3-O4 4°; O2-C3-O5-C6 81°; C3-O5-C6-O7 0°; O5-C6-C8-C9 -69°; C11-C12-O13-C14 173°                                                 0.00
2          C1-O2-C3-O4 -4°; O2-C3-O5-C6 -82°; C3-O5-C6-O7 0°; O5-C6-C8-C9 88°; C11-C12-O13-C14 80°; C6 on C8 equatorial; O13 on C12 equatorial     7.41
3          C1-O2-C3-O4 1°; O2-C3-O5-C6 -136°; C3-O5-C6-O7 20°; O5-C6-C8-C9 83°; C11-C12-O13-C14 80°; C6 on C8 equatorial; O13 on C12 equatorial    9.16
4          C1-O2-C3-O4 1°; O2-C3-O5-C6 -148°; C3-O5-C6-O7 26°; O5-C6-C8-C9 -155°; C11-C12-O13-C14 81°; C6 on C8 equatorial; O13 on C12 equatorial  11.83
5          C1-O2-C3-O4 -5°; O2-C3-O5-C6 -78°; C3-O5-C6-O7 -2°; O5-C6-C8-C9 87°; C11-C12-O13-C14 165°; C6 on C8 equatorial; O13 on C12 equatorial   12.83

**COC(=O)OC(=O)[C@@H]1CCCC[C@@H](N(C)CP(C)C)N1**

conformer  shape                                                                                           ΔE (kJ/mol)
1          C1-O2-C3-O4 -1°; O2-C3-O5-C6 147°; C3-O5-C6-O7 -31°; O5-C6-C8-C9 72°; C12-C13-N14-C15 -50°      0.00
2          C1-O2-C3-O4 4°; O2-C3-O5-C6 81°; C3-O5-C6-O7 -1°; O5-C6-C8-C9 154°; C12-C13-N14-C15 -53°        10.04
3          C1-O2-C3-O4 4°; O2-C3-O5-C6 83°; C3-O5-C6-O7 0°; O5-C6-C8-C9 67°; C12-C13-N14-C15 -175°         10.91
4          C1-O2-C3-O4 -1°; O2-C3-O5-C6 140°; C3-O5-C6-O7 -23°; O5-C6-C8-C9 -59°; C12-C13-N14-C15 -51°     11.77
5          C1-O2-C3-O4 -2°; O2-C3-O5-C6 -148°; C3-O5-C6-O7 -144°; O5-C6-C8-C9 163°; C12-C13-N14-C15 -161°  19.43